A distorted molecule: calculated positions (Å), relaxed positions (Å), forces (eV/Å, ±0.009) and work on the way back, half of force times distance (eV); atoms in the order of the SMILES, hydrogens last

## C[S@](=O)C/C(=N\O)[Si](C)(C)C

Positions:
C1 -1.52 2.29 -1.38
S2 -2.01 0.58 -1.62
O3 -2.58 0.11 -0.33
C4 -0.41 -0.16 -1.84
C5 0.54 0.08 -0.75
N6 1.47 0.94 -0.77
O7 1.57 1.63 -2.02
Si8 0.42 -0.81 0.96
C9 -0.39 0.37 2.20
C10 -0.55 -2.40 0.71
C11 2.16 -1.21 1.51
H12 -0.86 2.31 -0.52
H13 -2.40 2.88 -1.24
H14 -0.95 2.62 -2.26
H15 -0.63 -1.20 -1.96
H16 0.02 0.20 -2.79
H17 2.33 2.17 -1.89
H18 0.17 1.23 2.31
H19 -1.38 0.52 1.88
H20 -0.45 -0.16 3.18
H21 -0.57 -2.95 1.68
H22 -0.08 -3.02 -0.08
H23 -1.55 -2.15 0.40
H24 2.76 -0.27 1.59
H25 2.17 -1.70 2.44
H26 2.70 -1.86 0.75

Relaxed positions:
C1 -1.49 2.27 -1.40
S2 -2.03 0.58 -1.65
O3 -2.56 0.11 -0.34
C4 -0.39 -0.17 -1.87
C5 0.54 0.08 -0.72
N6 1.49 0.94 -0.77
O7 1.55 1.63 -2.01
Si8 0.43 -0.81 0.96
C9 -0.39 0.31 2.19
C10 -0.54 -2.38 0.70
C11 2.18 -1.20 1.49
H12 -0.85 2.32 -0.52
H13 -2.40 2.86 -1.24
H14 -0.96 2.62 -2.28
H15 -0.62 -1.23 -1.96
H16 0.00 0.20 -2.81
H17 2.33 2.18 -1.89
H18 0.17 1.24 2.29
H19 -1.41 0.54 1.87
H20 -0.43 -0.16 3.17
H21 -0.60 -2.94 1.63
H22 -0.07 -3.03 -0.04
H23 -1.56 -2.15 0.38
H24 2.76 -0.28 1.57
H25 2.18 -1.70 2.45
H26 2.68 -1.84 0.76

Forces:
C1 1.31 -0.60 -0.54
S2 -1.28 0.53 -0.12
O3 0.34 -0.02 -0.12
C4 0.66 0.29 -1.02
C5 -0.74 -1.06 1.51
N6 1.30 1.11 -0.44
O7 -0.70 -0.46 0.06
Si8 0.12 0.29 0.10
C9 0.33 -3.04 0.46
C10 0.61 -0.35 0.35
C11 1.01 0.58 -2.10
H12 -0.12 0.21 0.20
H13 -0.58 0.26 0.16
H14 -0.32 -0.10 0.26
H15 -0.14 -0.73 0.08
H16 -0.30 0.09 0.06
H17 0.55 0.34 0.19
H18 0.82 1.69 0.14
H19 -1.23 0.61 -0.40
H20 0.13 0.35 -0.56
H21 -0.01 0.30 -0.88
H22 -0.27 0.29 0.62
H23 -0.42 -0.04 -0.05
H24 -0.41 -0.58 -0.01
H25 0.02 -0.64 1.18
H26 -0.68 0.70 0.89

Work:
C1 0.03
S2 0.01
O3 0.00
C4 0.02
C5 0.02
N6 0.01
O7 0.01
Si8 0.00
C9 0.09
C10 0.00
C11 0.03
H12 0.00
H13 0.00
H14 0.00
H15 0.01
H16 0.00
H17 0.00
H18 0.01
H19 0.03
H20 0.00
H21 0.02
H22 0.01
H23 0.00
H24 0.00
H25 0.01
H26 0.02

Sum of the work: 0.35 eV. Energy above the relaxed shape: 0.34 eV